Reaction energies (computed, gas phase, 298.15 K, machine-learned potential, ±0.6 kcal/mol)

reaction: reaction enthalpy (kcal/mol); Gibbs energy of reaction (kcal/mol)
NC(=O)C1CC(O)CO1 + water, O → ammonia, N + O=C(O)C1CC(O)CO1: 4.0; 4.3
NC(=O)C1CC(O)CO1 + chlorine, ClCl → NC(=O)C1CC(O)(Cl)CO1 + hydrogen chloride, Cl: -32.8; -32.0
NC(=O)C1CC(O)CO1 + methane, C → CC1CC(O)CO1 + formamide, NC=O: 9.4; 6.8
NC(=O)C1CC(O)CO1 → NC(=O)C1CC=CO1 + water, O: 8.1; -3.5
NC(=O)C1CC(O)CO1 + chlorine, ClCl → NC(=O)C1OCC(O)C1Cl + hydrogen chloride, Cl: -28.8; -28.2
NC(=O)C1CC(O)CO1 → NC(=O)C1C=CCO1 + water, O: 10.8; -1.1
NC(=O)C1CC(O)CO1 → NC(=O)C1CC(=O)CO1 + hydrogen, [H][H]: 16.6; 7.5
NC(=O)C1COC(F)C1 + chlorine, ClCl → NC(=O)C1(Cl)COC(F)C1 + hydrogen chloride, Cl: -28.1; -26.8
NC(=O)C1COC(F)C1 + water, O → ammonia, N + O=C(O)C1COC(F)C1: 1.6; 1.9
NC(=O)C1COC(F)C1 + chlorine, ClCl → NC(=O)C1CC(F)OC1Cl + hydrogen chloride, Cl: -31.7; -30.7
NC(=O)C1COC(F)C1 + methane, C → CC1COC(F)C1 + formamide, NC=O: 7.9; 6.0
NC1CC(Br)CO1 → NC1CC=CO1 + hydrogen bromide, Br: 13.1; 1.9
NC1CC(Br)CO1 → NC1C=CCO1 + hydrogen bromide, Br: 16.0; 4.9
NC1CC(Br)CO1 + ammonia, N → NC1COC(N)C1 + hydrogen bromide, Br: 3.3; 4.0
NC1CC(Br)CO1 + chlorine, ClCl → NC1CC(Cl)(Br)CO1 + hydrogen chloride, Cl: -27.0; -26.4
NC1CC(Br)CO1 + hydrogen chloride, Cl → NC1CC(Cl)CO1 + hydrogen bromide, Br: 1.7; 1.7
NC1CC(Br)CO1 + chlorine, ClCl → NC1(Cl)CC(Br)CO1 + hydrogen chloride, Cl: -34.2; -33.8
NC1CC(C(=O)O)CO1 + methanol, CO → COC(=O)C1COC(N)C1 + water, O: -5.9; -4.3
NC1CC(C(=O)O)CO1 + chlorine, ClCl → NC1CC(C(=O)O)C(Cl)O1 + hydrogen chloride, Cl: -35.4; -34.3
NC1CC(C(=O)O)CO1 + chlorine, ClCl → NC1OCC(C(=O)O)C1Cl + hydrogen chloride, Cl: -28.7; -28.1
NC1CC(C(=O)O)CO1 + methylamine, CN → CNC(=O)C1COC(N)C1 + water, O: -7.5; -6.5
NC1CC(C(=O)O)CO1 + methane, C → CC1COC(N)C1 + formic acid, O=CO: 8.6; 6.5
NC1CC(C(=O)O)CO1 → NC1CCCO1 + carbon dioxide, O=C=O: -5.8; -16.8
NC1CC(C=O)CO1 + hydrogen, [H][H] → NC1CC(CO)CO1: -17.5; -8.4
NC1CC(C=O)CO1 + methane, C → formaldehyde, C=O + CC1COC(N)C1: 10.6; 8.9
NC1CC(C=O)CO1 + methylamine, CN → CN=CC1COC(N)C1 + water, O: -4.3; -3.4
NC1CC(C=O)CO1 + water, O → NC1CC(C(O)O)CO1: -6.8; 4.4
NC1CC(C=O)CO1 + hydrogen cyanide, C#N → N#CC(O)C1COC(N)C1: -14.1; -2.5
NC1CC(C=O)CO1 + methanol, CO → COC(O)C1COC(N)C1: -11.3; 1.0
NC1CC(C=O)CO1 + hydroxylamine, NO → NC1CC(C=NO)CO1 + water, O: -12.1; -11.0
NC1CC(C=O)CO1 + chlorine, ClCl → NC1OCC(C=O)C1Cl + hydrogen chloride, Cl: -28.7; -28.1
NC1CC(O)CO1 + chlorine, ClCl → NC1CC(O)C(Cl)O1 + hydrogen chloride, Cl: -34.3; -34.0
NC1CC(O)CO1 → NC1CC=CO1 + water, O: 7.8; -4.3
NC1CC(O)CO1 + chlorine, ClCl → NC1CC(O)(Cl)CO1 + hydrogen chloride, Cl: -32.2; -31.9
NC1CC(O)CO1 → NC1CC(=O)CO1 + hydrogen, [H][H]: 15.3; 6.1
NC1CC(O)CO1 → NC1C=CCO1 + water, O: 10.7; -1.3
NC1CC(S)CO1 + chlorine, ClCl → NC1CC(S)(Cl)CO1 + hydrogen chloride, Cl: -29.2; -28.6
NC1CC(S)CO1 + chlorine, ClCl → NC1CC(S)C(Cl)O1 + hydrogen chloride, Cl: -36.0; -35.2
NC1CC([N+](=O)[O-])CO1 + 3 hydrogen, [H][H] → NC1COC(N)C1 + 2 water, O: -104.4; -100.7
NC1CC([N+](=O)[O-])CO1 + chlorine, ClCl → NC1CC(Cl)([N+](=O)[O-])CO1 + hydrogen chloride, Cl: -25.4; -24.3
NC1CC([N+](=O)[O-])CO1 + chlorine, ClCl → NC1CC([N+](=O)[O-])C(Cl)O1 + hydrogen chloride, Cl: -33.8; -32.7
NC1CCOC1 + chlorine, ClCl → NC1COCC1Cl + hydrogen chloride, Cl: -30.5; -29.8
NC1CCOC1 + chlorine, ClCl → NC1CCOC1Cl + hydrogen chloride, Cl: -36.0; -35.4
NC1COC(F)C1 + chlorine, ClCl → NC1COC(F)C1Cl + hydrogen chloride, Cl: -29.1; -28.2
NC1COC(F)C1 + chlorine, ClCl → NC1COC(F)(Cl)C1 + hydrogen chloride, Cl: -30.2; -29.4
NC1COC(N)C1 + chlorine, ClCl → NC1COC(N)C1Cl + hydrogen chloride, Cl: -29.7; -29.0
NC1COC(N)C1 + chlorine, ClCl → NC1CC(N)C(Cl)O1 + hydrogen chloride, Cl: -35.7; -35.0
NCC1CC(C=O)CO1 + methylamine, CN → CN=CC1COC(CN)C1 + water, O: -4.0; -3.3
NCC1CC(C=O)CO1 + chlorine, ClCl → NCC1CC(C=O)C(Cl)O1 + hydrogen chloride, Cl: -33.1; -32.8
NCC1CC(C=O)CO1 + methanol, CO → COC(O)C1COC(CN)C1: -11.3; 0.9
NCC1CC(C=O)CO1 + hydrogen, [H][H] → NCC1CC(CO)CO1: -18.7; -9.2
NCC1CC(C=O)CO1 + hydrogen cyanide, C#N → N#CC(O)C1COC(CN)C1: -12.5; -2.0
NCC1CC(C=O)CO1 + chlorine, ClCl → NCC1OCC(C=O)C1Cl + hydrogen chloride, Cl: -29.6; -29.1
NCC1CC(C=O)CO1 + hydrogen peroxide, OO → NCC1CC(C(=O)O)CO1 + water, O: -88.9; -86.8
NCC1CC(C=O)CO1 + methane, C → formaldehyde, C=O + CC1COC(CN)C1: 10.9; 9.2